## Electron affinities of radicals (calculated, gas phase, 298.15 K, from a machine-learned potential, ±0.5 kcal/mol)

radical	anion	electron affinity (kcal/mol)
NC(=O)[CH]C(=O)C(=O)O	NC(=O)[CH-]C(=O)C(=O)O	86.0